**Calculated electron affinities of radicals (isolated molecules, 298.15 K, machine-learned potential, ±0.02 eV)**

radical              anion                 electron affinity (eV)
C=C[C](OC#N)C(=O)O   C=C[C-](OC#N)C(=O)O   2.571
C=CC(OC#N)C([O])=O   C=CC(OC#N)C(=O)[O-]   4.397
[NH]c1csc(CO)n1      [NH-]c1csc(CO)n1      1.736
Nc1csc(C[O])n1       Nc1csc(C[O-])n1       2.437
[O]CCCCC(F)(F)F      [O-]CCCCC(F)(F)F      2.232
[O]P(=O)(O)C1CCCO1   O=P([O-])(O)C1CCCO1   4.375
[C]#CCCC(C)Br        [C-]#CCCC(C)Br        3.156
[NH]C(=O)c1csc(O)n1  [NH-]C(=O)c1csc(O)n1  3.068
NC(=O)c1csc([O])n1   NC(=O)c1csc([O-])n1   3.069
[C]#CC(O)S           [C-]#CC(O)S           3.535
C#CC(O)[S]           C#CC(O)[S-]           2.677
[C]#CCCC(C)SC        [C-]#CCCC(C)SC        3.098
[O]C(=O)C=CC(F)F     O=C([O-])C=CC(F)F     3.927